Conformers of CC(C)c1cc(C(N)=O)cc(CO)n1 (computed, gas phase, atoms numbered as in the SMILES, hydrogens last, from a machine-learned potential, ±0.004 eV):

conformer: shape, energy above the lowest (eV)
- 1: C1-C2-C4-C5 -118°; C5-C6-C7-N8 -159°; C6-C7-N8-H23 20°; C10-C11-C12-O13 -178°; C11-C12-O13-H28 -3°; hydrogen bond O13-H···N14 1.97 Å, 0.000
- 2: C1-C2-C4-C5 -119°; C5-C6-C7-N8 20°; C6-C7-N8-H23 172°; C10-C11-C12-O13 179°; C11-C12-O13-H28 2°; hydrogen bond O13-H···N14 1.98 Å, 0.001
- 3: C1-C2-C4-C5 61°; C5-C6-C7-N8 -21°; C6-C7-N8-H23 -172°; C10-C11-C12-O13 -178°; C11-C12-O13-H28 -2°; hydrogen bond O13-H···N14 1.97 Å, 0.038